## Calculated electron affinities of radicals (gas phase, 298.15 K, machine-learned potential, ±0.5 kcal/mol)

{"radical": "[NH]Cc1cc(Cl)on1", "anion": "[NH-]Cc1cc(Cl)on1", "electron_affinity_kcal_per_mol": 31.9}